**Conformers (computed, gas phase, atoms numbered as in the SMILES, hydrogens last, machine-learned potential, ±0.1 kcal/mol)**

**C=C(C)[C@H](C#N)c1ccccc1**

| conformer | shape | ΔE (kcal/mol) |
| --- | --- | --- |
| 1 | C1-C2-C4-C5 -120°; C2-C4-C7-C8 -67° | 0.00 |
| 2 | C1-C2-C4-C5 122°; C2-C4-C7-C8 92° | 0.66 |

**C=C(C)[C@H](CC(=O)O)c1ccccc1**

| conformer | shape | ΔE (kcal/mol) |
| --- | --- | --- |
| 1 | C1-C2-C4-C5 10°; C2-C4-C5-C6 169°; C4-C5-C6-O7 -31°; C5-C6-O8-H23 178°; C2-C4-C9-C10 54° | 0.00 |
| 2 | C1-C2-C4-C5 13°; C2-C4-C5-C6 66°; C4-C5-C6-O7 36°; C5-C6-O8-H23 -178°; C2-C4-C9-C10 53° | 0.23 |
| 3 | C1-C2-C4-C5 12°; C2-C4-C5-C6 61°; C4-C5-C6-O7 -136°; C5-C6-O8-H23 179°; C2-C4-C9-C10 -126° | 0.53 |
| 4 | C1-C2-C4-C5 -109°; C2-C4-C5-C6 70°; C4-C5-C6-O7 38°; C5-C6-O8-H23 -177°; C2-C4-C9-C10 -80° | 1.39 |
| 5 | C1-C2-C4-C5 -113°; C2-C4-C5-C6 178°; C4-C5-C6-O7 132°; C5-C6-O8-H23 -180°; C2-C4-C9-C10 -76° | 1.49 |

**C=C(C)[C@H](CC(C)=O)c1ccccc1**

| conformer | shape | ΔE (kcal/mol) |
| --- | --- | --- |
| 1 | C1-C2-C4-C5 8°; C2-C4-C5-C6 174°; C4-C5-C6-C7 113°; C2-C4-C9-C10 -132° | 0.00 |
| 2 | C1-C2-C4-C5 14°; C2-C4-C5-C6 68°; C4-C5-C6-C7 -156°; C2-C4-C9-C10 -128° | 0.71 |
| 3 | C1-C2-C4-C5 12°; C2-C4-C5-C6 60°; C4-C5-C6-C7 45°; C2-C4-C9-C10 -128° | 0.92 |
| 4 | C1-C2-C4-C5 -108°; C2-C4-C5-C6 64°; C4-C5-C6-C7 -118°; C2-C4-C9-C10 105° | 1.72 |

**C=C(C)[C@H](CO)c1ccccc1**

| conformer | shape | ΔE (kcal/mol) |
| --- | --- | --- |
| 1 | C1-C2-C4-C5 20°; C2-C4-C5-O6 62°; C4-C5-O6-H21 -54°; C2-C4-C7-C8 -132° | 0.00 |
| 2 | C1-C2-C4-C5 12°; C2-C4-C5-O6 -70°; C4-C5-O6-H21 -57°; C2-C4-C7-C8 41° | 0.68 |
| 3 | C1-C2-C4-C5 -114°; C2-C4-C5-O6 175°; C4-C5-O6-H21 56°; C2-C4-C7-C8 89° | 1.33 |
| 4 | C1-C2-C4-C5 9°; C2-C4-C5-O6 65°; C4-C5-O6-H21 172°; C2-C4-C7-C8 -133° | 2.07 |